# Calculated conformers (gas phase, atoms numbered as in the SMILES, hydrogens last, ±0.1 kcal/mol)

## CC(C)(C)[C@]12C[C@@H](CN)C[C@H]1[C@@H](S)CCN2

conformer,shape,relative energy (kcal/mol)
1,C1-C2-C5-C6 73°; C6-C7-C8-N9 53°; C7-C8-N9-H31 154°; C11-C12-S13-H37 69°; C2 on C5 axial; C6 on C5 equatorial; C10 on C11 axial; S13 on C12 equatorial; hydrogen bond N16-H···N9 2.24 Å,0.00
2,C1-C2-C5-C6 51°; C6-C7-C8-N9 179°; C7-C8-N9-H31 64°; C11-C12-S13-H37 66°,0.13
3,C1-C2-C5-C6 -69°; C6-C7-C8-N9 -179°; C7-C8-N9-H31 -58°; C11-C12-S13-H37 -63°,0.47
4,C1-C2-C5-C6 169°; C6-C7-C8-N9 -178°; C7-C8-N9-H31 175°; C11-C12-S13-H37 71°; C2 on C5 axial; C6 on C5 equatorial; C10 on C11 axial; S13 on C12 equatorial,1.46
5,C1-C2-C5-C6 -66°; C6-C7-C8-N9 -61°; C7-C8-N9-H31 177°; C11-C12-S13-H37 71°,1.53

## C1CC[C@H]2CCCS[C@H]2CC1

conformer,shape,relative energy (kcal/mol)
1,C3 on C4 equatorial; C10 on C9 axial,0.00
2,differs in other angles,0.90
3,differs in other angles,3.29
4,differs in other angles,6.21

## C1CC[C@H]2CCCS[C@@H]2CC1

conformer,shape,relative energy (kcal/mol)
1,C3 on C4 equatorial; C10 on C9 equatorial,0.00
2,differs in other angles,3.99
3,differs in other angles,5.16
4,differs in other angles,6.51
5,differs in other angles,7.66

## CC(C)(C)[C@H](O)C#Cc1cnno1

conformer,shape,relative energy (kcal/mol)
1,C1-C2-C5-O6 -59°; C2-C5-O6-H24 -176°,0.00
2,C1-C2-C5-O6 -59°; C2-C5-O6-H24 68°,1.27

## CSc1cccc(C[N+](=O)[O-])c1

conformer,shape,relative energy (kcal/mol)
1,C1-S2-C3-C4 178°; C6-C7-C8-N9 -101°; C7-C8-N9-O10 97°,0.00
2,C1-S2-C3-C4 1°; C6-C7-C8-N9 -87°; C7-C8-N9-O10 -89°,0.37
3,C1-S2-C3-C4 2°; C6-C7-C8-N9 -81°; C7-C8-N9-O10 -93°,0.37
4,C1-S2-C3-C4 125°; C6-C7-C8-N9 -95°; C7-C8-N9-O10 -85°,1.14

## N[C@](O)(CCCO)C1CCC1

conformer,shape,relative energy (kcal/mol)
1,H12-N1-C2-O3 -62°; N1-C2-O3-H14 -173°; N1-C2-C4-C5 -73°; C2-C4-C5-C6 68°; C4-C5-C6-O7 -76°; hydrogen bond O7-H···N1 1.90 Å,0.00
2,H12-N1-C2-O3 -70°; N1-C2-O3-H14 66°; N1-C2-C4-C5 41°; C2-C4-C5-C6 67°; C4-C5-C6-O7 -70°; hydrogen bond O7-H···O3 1.87 Å,0.35
3,H12-N1-C2-O3 -81°; N1-C2-O3-H14 -30°; N1-C2-C4-C5 176°; C2-C4-C5-C6 -75°; C4-C5-C6-O7 79°; hydrogen bond O7-H···O3 1.83 Å,1.06
4,H12-N1-C2-O3 -172°; N1-C2-O3-H14 44°; N1-C2-C4-C5 -176°; C2-C4-C5-C6 -56°; C4-C5-C6-O7 -50°; hydrogen bond O7-H···O3 2.05 Å,1.13
5,H12-N1-C2-O3 168°; N1-C2-O3-H14 -39°; N1-C2-C4-C5 -177°; C2-C4-C5-C6 -67°; C4-C5-C6-O7 78°; hydrogen bond O7-H···O3 1.87 Å,1.61